# Proton affinities, computed (isolated molecules, 298.15 K, ±2 kJ/mol)

## COC(=O)CCCCCC#N

ion formed: atom; proton affinity (kJ/mol)
- COC(=[OH+])CCCCCC#N: O; 894.2
- C[OH+]C(=O)CCCCCC#N: O; 837.2
- COC(=O)CCCCCC#[NH+]: N; 824.8

## O=Cc1ccnc(C=O)c1

- O=Cc1cc[nH+]c(C=O)c1: N; 888.6
- O=Cc1ccnc(C=[OH+])c1: O; 821.4
- O=Cc1cc(C=[OH+])ccn1: O; 771.3

## O=C(F)CO

- OCC(=[OH+])F: O; 728.8
- O=C(F)C[OH2+]: O; 714.0

## O=C1OCC(c2cccs2)C1c1ccc(Cl)cc1

- [OH+]=C1OCC(c2cccs2)C1c1ccc(Cl)cc1: O; 849.6

## ON=C(CC1CCC1)c1ccncc1

- ON=C(CC1CCC1)c1cc[nH+]cc1: N; 955.1
- O[NH+]=C(CC1CCC1)c1ccncc1: N; 877.9
- [OH2+]N=C(CC1CCC1)c1ccncc1: O; 770.5

## O=C(CF)Nc1cccc(F)c1

- [OH+]=C(CF)Nc1cccc(F)c1: O; 840.4